## Enthalpies of homolysis (calculated, isolated molecules, 298.15 K, some bonds left out, machine-learned potential, ±0.02 eV)

### CCCC#CF

bond	radicals formed	enthalpy of homolysis (eV)
C-C	methyl radical ([CH3]) + [CH2]CC#CF	3.928
C-C	ethyl radical ([CH2]C) + [CH2]C#CF	3.441
C-C	[CH2]CC + [C]#CF	5.373
C-F	[C]#CCCC + fluorine atom ([F])	5.569
C-H	[CH2]CCC#CF + hydrogen atom ([H])	4.406
C-H	C[CH]CC#CF + hydrogen atom ([H])	4.320
C-H	CC[CH]C#CF + hydrogen atom ([H])	3.911

### CC(=O)C(=O)CN

bond	radicals formed	enthalpy of homolysis (eV)
C-C	methyl radical ([CH3]) + NCC(=O)[C]=O	3.668
C-C	acetyl radical (C[C]=O) + NC[C]=O	3.153
C-C	CC(=O)[C]=O + [CH2]N	3.336
C-N	[CH2]C(=O)C(C)=O + amino radical ([NH2])	3.414
C-H	[CH2]C(=O)C(=O)CN + hydrogen atom ([H])	4.123
C-H	CC(=O)C(=O)[CH]N + hydrogen atom ([H])	3.096
N-H	CC(=O)C(=O)C[NH] + hydrogen atom ([H])	4.367

### CC(=O)C=C(O)C(=O)O

bond	radicals formed	enthalpy of homolysis (eV)
C-C	methyl radical ([CH3]) + O=[C]C=C(O)C(=O)O	3.948
C-C	acetyl radical (C[C]=O) + [CH]=C(O)C(=O)O	4.524
C-O	CC(=O)C=[C]C(=O)O + hydroxyl radical ([OH])	5.191
C-O	CC(=O)C=C(O)[C]=O + hydroxyl radical ([OH])	4.803
C-H	[CH2]C(=O)C=C(O)C(=O)O + hydrogen atom ([H])	4.159
C-H	CC(=O)[C]=C(O)C(=O)O + hydrogen atom ([H])	4.905
O-H	CC(=O)C=C([O])C(=O)O + hydrogen atom ([H])	4.224
O-H	CC(=O)C=C(O)C([O])=O + hydrogen atom ([H])	4.829

### OCPCC(F)(F)F

bond	radicals formed	enthalpy of homolysis (eV)
C-O	hydroxyl radical ([OH]) + [CH2]PCC(F)(F)F	3.822
C-P	[CH2]O + FC(F)(F)C[PH]	2.945
C-P	OC[PH] + [CH2]C(F)(F)F	3.262
C-C	[CH2]PCO + F[C](F)F	4.109
C-F	OCPC[C](F)F + fluorine atom ([F])	5.488
O-H	[O]CPCC(F)(F)F + hydrogen atom ([H])	4.273
C-H	O[CH]PCC(F)(F)F + hydrogen atom ([H])	3.919
P-H	OC[P]CC(F)(F)F + hydrogen atom ([H])	3.562
C-H	OCP[CH]C(F)(F)F + hydrogen atom ([H])	4.234

### NC(N)C(=O)NCBr

bond	radicals formed	enthalpy of homolysis (eV)
C-N	amino radical ([NH2]) + N[CH]C(=O)NCBr	3.366
C-C	N[CH]N + O=[C]NCBr	3.691
C-N	NC(N)[C]=O + [NH]CBr	4.328
C-N	[NH]C(=O)C(N)N + [CH2]Br	4.313
C-Br	[CH2]NC(=O)C(N)N + bromine atom ([Br])	2.772
N-H	[NH]C(N)C(=O)NCBr + hydrogen atom ([H])	4.379
C-H	N[C](N)C(=O)NCBr + hydrogen atom ([H])	3.494
N-H	NC(N)C(=O)[N]CBr + hydrogen atom ([H])	4.879
C-H	NC(N)C(=O)N[CH]Br + hydrogen atom ([H])	4.142

### C#CCC(C)COC

bond	radicals formed	enthalpy of homolysis (eV)
C-C	[C]#C + [CH2]C(C)COC	5.469
C-C	C#C[CH2] + C[CH]COC	3.434
C-C	C#CC[CH]COC + methyl radical ([CH3])	3.956
C-C	C#CC[CH]C + [CH2]OC	3.774
C-O	C#CCC([CH2])C + methoxy radical (C[O])	3.762
C-O	C#CCC(C)C[O] + methyl radical ([CH3])	3.635
C-H	[C]#CCC(C)COC + hydrogen atom ([H])	5.763
C-H	C#C[CH]C(C)COC + hydrogen atom ([H])	3.896
C-H	C#CC[C](C)COC + hydrogen atom ([H])	4.300
C-H	C#CCC([CH2])COC + hydrogen atom ([H])	4.427
C-H	C#CCC(C)[CH]OC + hydrogen atom ([H])	4.142
C-H	C#CCC(C)CO[CH2] + hydrogen atom ([H])	4.175

### NC(O)(S)CC1CO1

bond	radicals formed	enthalpy of homolysis (eV)
C-N	amino radical ([NH2]) + O[C](S)CC1CO1	3.726
C-O	N[C](S)CC1CO1 + hydroxyl radical ([OH])	3.929
C-S	N[C](O)CC1CO1 + sulfanyl radical ([SH])	3.010
C-C	N[C](O)S + [CH2]C1CO1	3.579
C-C	[CH2]C(N)(O)S + [CH]1CO1	4.226
N-H	[NH]C(O)(S)CC1CO1 + hydrogen atom ([H])	4.364
S-H	NC(O)([S])CC1CO1 + hydrogen atom ([H])	3.820
C-H	NC(O)(S)[CH]C1CO1 + hydrogen atom ([H])	4.297
C-H	NC(O)(S)C[C]1CO1 + hydrogen atom ([H])	4.520
C-H	NC(O)(S)CC1[CH]O1 + hydrogen atom ([H])	4.527

### Fc1ncc(Cl)cn1

bond	radicals formed	enthalpy of homolysis (eV)
C-F	fluorine atom ([F]) + Clc1cn[c]nc1	5.606
C-Cl	Fc1nc[c]cn1 + chlorine atom ([Cl])	4.216
C-H	Fc1n[c]c(Cl)cn1 + hydrogen atom ([H])	4.743